**Bonds broken and formed (calculated, gas phase, 298.15 K, bond dissociation enthalpies in kJ/mol, machine-learned potential, ±2 kJ/mol)**

N=C(Cc1ccc(Cl)cc1)OCO + Br -> Clc1ccc(CBr)cc1 + N=COCO: ΔH 45.5 kJ/mol
  broken: C-C in N=C(Cc1ccc(Cl)cc1)OCO 349.7, Br-H in Br 364.7
  formed: C-Br in Clc1ccc(CBr)cc1 242.7, C-H in N=COCO 426.2